# Enthalpies of isomers, calculated (isolated molecules, 298.15 K)

## C5H6O4 (±0.19 kcal/mol)

| isomer | ΔH relative to the lowest isomer listed (kcal/mol) |
| --- | --- |
| O=C[C@@H]1C[C@@H](O)C(=O)O1 | 1.1 |
| O=C[C@@H]1C[C@H](O)C(=O)O1 | 0.0 |

## C19H30N2OS2 (±1 kcal/mol)

| isomer | ΔH relative to the lowest isomer listed (kcal/mol) |
| --- | --- |
| CS[C@@H]1CCC[C@H]2[C@@H]1CC[C@H]2SC[C@@H]1CCc2oc(N(C)C)nc21 | 7.7 |
| O=C([C@@]12CCCC[C@@H]1CCCN2)[C@@]12CNCS[C@@H]1[C@H]1CCC[C@H]1S2 | 0.0 |

## C9H12O3S (±0.6 kcal/mol)

| isomer | ΔH relative to the lowest isomer listed (kcal/mol) |
| --- | --- |
| CC#C[C@@H]1CC[C@@H](S(C)(=O)=O)C1=O | 0.0 |
| C#C[C@@H]1C[C@@H](S(C)(=O)=O)CCC1=O | 0.8 |
| C=C/C=C(\CC(C)=O)C(=O)[S@@](C)=O | 1.0 |
| C#C[C@@H]1CCC(=O)[C@@H](S(C)(=O)=O)C1 | 0.1 |
| C#CC[C@@H]1CC[C@H](S(C)(=O)=O)C1=O | 1.3 |

## C13H11F2N5S (±0.3 kcal/mol)

| isomer | ΔH relative to the lowest isomer listed (kcal/mol) |
| --- | --- |
| FC(F)[C@@H]1CCNc2nncnc2[C@H]1C#Cc1nccs1 | 1.4 |
| FC(F)[C@@H]1CCNc2nncnc2[C@@H]1C#Cc1nccs1 | 0.0 |

## C8H12F3NO2 (±0.2 kcal/mol)

| isomer | ΔH relative to the lowest isomer listed (kcal/mol) |
| --- | --- |
| CC(C)(C)[C@@H]1C(=O)N[C@H]1OC(F)(F)F | 0.0 |
| CC(C)(C)[C@@H]1C(=O)N[C@@H]1OC(F)(F)F | 2.3 |

## C14H19BrFNO3S (±0.3 kcal/mol)

| isomer | ΔH relative to the lowest isomer listed (kcal/mol) |
| --- | --- |
| CNc1ccc(O[C@@H]2CC[C@H](F)[C@@H](Br)C2)cc1S(C)(=O)=O | 0.0 |
| CNc1ccc(O[C@@H]2CC[C@@H](F)[C@@H](Br)C2)cc1S(C)(=O)=O | 1.4 |
| CNc1ccc(O[C@@H]2CC[C@H](F)[C@H](Br)C2)cc1S(C)(=O)=O | 2.7 |

## C13H23N5O3S (±0.9 kcal/mol)

| isomer | ΔH relative to the lowest isomer listed (kcal/mol) |
| --- | --- |
| CC(=O)N[C@@]1(NN[C@H](Cc2ncc[nH]2)OCCO)CCCS1 | 0.0 |
| CN[C@@H]1CC[C@H](SC[C@@H](C(=O)OC)N(C)Cc2nnon2)C1 | 62.8 |
| CSCc1ccncc1N[C@@H]1N[C@](N)([C@@H](C)NO)[C@@H](CO)O1 | 31.4 |
| C#CCO[C@@H]1C[C@H](C(C)=O)[C@]2(S)C[C@@](NN)(NCN)N[C@@H]2O1 | 61.1 |

## C10H14F3N3O3S (±0.3 kcal/mol)

| isomer | ΔH relative to the lowest isomer listed (kcal/mol) |
| --- | --- |
| CN(C)C[C@@H](O[C@@H]1CCc2nsnc2O1)OC(F)(F)F | 0.0 |
| CN(C)C[C@@H](O[C@H]1CCc2nsnc2O1)OC(F)(F)F | 0.6 |